# Bond strengths (calculated, gas phase, 298.15 K, from a machine-learned potential, ±0.5 kcal/mol)

## CSc1cccc(C=CCCN)c1

bond	radicals formed	bond dissociation enthalpy (kcal/mol)
C-S	methyl radical, [CH3] + NCCC=Cc1cccc([S])c1	67.3
C-S	C[S] + NCCC=Cc1c[c]ccc1	86.3
C-C	CSc1c[c]ccc1 + [CH]=CCCN	116.7
C-C	[CH]=Cc1cccc(SC)c1 + [CH2]CN	101.7
C-C	[CH2]C=Cc1cccc(SC)c1 + [CH2]N	63.8
C-N	[CH2]CC=Cc1cccc(SC)c1 + amino radical, [NH2]	86.5
C-H	[CH2]Sc1cccc(C=CCCN)c1 + hydrogen atom, [H]	94.0
C-H	CSc1[c]ccc(C=CCCN)c1 + hydrogen atom, [H]	113.9
C-H	CSc1c[c]cc(C=CCCN)c1 + hydrogen atom, [H]	112.6
C-H	CSc1cc[c]c(C=CCCN)c1 + hydrogen atom, [H]	113.9
C-H	CSc1cccc([C]=CCCN)c1 + hydrogen atom, [H]	104.1
C-H	CSc1cccc(C=[C]CCN)c1 + hydrogen atom, [H]	107.6
C-H	CSc1cccc(C=C[CH]CN)c1 + hydrogen atom, [H]	81.4
C-H	CSc1cccc(C=CC[CH]N)c1 + hydrogen atom, [H]	91.6
N-H	CSc1cccc(C=CCC[NH])c1 + hydrogen atom, [H]	100.5
C-H	CSc1[c]c(C=CCCN)ccc1 + hydrogen atom, [H]	111.3

## Oc1ccncn1

bond	radicals formed	bond dissociation enthalpy (kcal/mol)
C-O	hydroxyl radical, [OH] + [c]1ccncn1	116.1
O-H	[O]c1ccncn1 + hydrogen atom, [H]	104.0
C-H	Oc1[c]cncn1 + hydrogen atom, [H]	115.9
C-H	Oc1c[c]ncn1 + hydrogen atom, [H]	108.0
C-H	Oc1ccn[c]n1 + hydrogen atom, [H]	109.1